## Gate cut from copper, Cu42, calculated

Root-mean-square spreads of the atoms along three axes (Å): as cut 8.5 × 2.0 × 0.9, relaxed 3.5 × 1.8 × 1.5

Energy released: 23.3 eV, error not measured

As cut (Å):
Cu -12.56 -1.78 3.63
Cu -12.58 0.04 5.38
Cu -10.78 -1.79 5.38
Cu -10.78 0.01 3.60
Cu -8.99 -1.77 0.04
Cu -8.97 -1.79 3.56
Cu -9.01 -0.02 -1.78
Cu -8.94 0.03 1.80
Cu -9.01 0.00 5.41
Cu -7.17 -1.79 -1.80
Cu -7.19 -1.81 1.79
Cu -7.19 -1.78 5.37
Cu -7.16 -0.03 -0.00
Cu -7.19 -0.01 3.61
Cu -5.39 -1.78 3.58
Cu -5.35 -0.01 5.40
Cu -3.55 -1.77 5.36
Cu -3.59 -0.01 3.54
Cu -1.79 -1.78 3.62
Cu -1.81 -0.00 5.39
Cu -0.01 -1.84 5.38
Cu 0.01 0.01 3.56
Cu 1.79 -1.79 3.59
Cu 1.79 0.00 5.39
Cu 3.59 -1.75 5.39
Cu 3.63 -0.01 3.59
Cu 5.40 -1.79 3.60
Cu 5.40 -0.02 5.41
Cu 7.21 -1.78 5.38
Cu 7.21 0.02 3.61
Cu 9.00 -1.79 0.03
Cu 8.95 -1.82 3.59
Cu 8.98 -0.03 1.79
Cu 9.01 0.01 5.38
Cu 10.81 -1.78 1.79
Cu 10.79 -1.80 5.38
Cu 10.77 -0.00 -0.02
Cu 10.76 0.00 3.57
Cu 12.56 -1.79 3.60
Cu 12.58 0.00 5.40
Cu 14.39 -1.78 5.39
Cu 14.37 -0.00 3.59

Relaxed (Å):
Cu -4.49 -2.36 3.53
Cu -6.34 -1.43 4.76
Cu -4.99 -3.20 5.80
Cu -4.84 0.06 3.44
Cu -2.49 -0.74 3.77
Cu -3.12 -4.08 4.55
Cu -1.07 -0.88 1.67
Cu -3.56 -0.95 1.62
Cu -4.17 -0.98 5.68
Cu -2.33 -2.88 2.52
Cu 0.06 -2.82 2.69
Cu -2.68 -2.69 6.63
Cu -2.70 1.25 2.58
Cu -3.42 1.23 5.02
Cu -1.23 -2.64 4.74
Cu -1.80 -0.45 6.09
Cu -0.15 -2.06 6.85
Cu -1.09 1.39 4.63
Cu 0.00 -0.67 3.94
Cu 0.59 0.20 6.16
Cu 2.33 -1.56 6.81
Cu -0.26 1.38 2.35
Cu 0.39 0.50 0.27
Cu 1.30 1.59 4.14
Cu 1.24 -2.70 4.93
Cu 2.14 2.02 1.63
Cu 1.86 -0.20 2.25
Cu 2.37 -0.52 4.66
Cu 3.78 -2.53 4.92
Cu 3.61 1.40 3.58
Cu 1.14 -1.87 0.68
Cu 2.40 -2.57 2.79
Cu 2.69 0.15 -0.14
Cu 4.65 -0.18 5.38
Cu 3.66 -1.80 0.85
Cu 4.16 -0.91 3.10
Cu 5.04 -0.45 -0.60
Cu 4.43 0.82 1.36
Cu 4.79 -3.17 2.61
Cu 5.97 0.63 3.35
Cu 6.13 -1.74 4.10
Cu 5.99 -1.17 1.57


## Letter cut from different solids and heated, 1.5 ps at each temperature

cut from             atoms       300 K                         700 K                         1100 K                        1600 K                        2200 K
potassium bromide    K11Br11     bends but holds               bends but holds               bends but holds               loses its order               loses its order and draws into a ball
magnesium oxide      Mg11O11     bends but holds               bends but holds               bends but holds               bends but holds               bends but holds
lithium fluoride     Li12F12     bends but holds               rearranges                    rearranges                    loses its order               loses its order and draws into a ball
silicon carbide      C10H32Si10  holds its shape               holds its shape               holds its shape               holds its shape               bends but holds
cubic boron nitride  B8H28N8     holds its shape               bends but holds               bends but holds               holds its shape               breaks up
germanium            Ge12H22     holds its shape               holds its shape               bends but holds               bends but holds               holds its shape
copper               Cu22        loses its shape without heat  loses its shape without heat  loses its shape without heat  loses its shape without heat  loses its shape without heat
silicon              H30Si19     holds its shape               holds its shape               bends but holds               bends but holds               holds its shape
silver               Ag22        loses its shape without heat  loses its shape without heat  loses its shape without heat  loses its shape without heat  loses its shape without heat
diamond              C15H20      bends but holds               bends but holds               bends but holds               bends but holds               bends but holds
calcium oxide        Ca10O10     loses its shape without heat  loses its shape without heat  loses its shape without heat  loses its shape without heat  loses its shape without heat
gold                 Au22        loses its shape without heat  loses its shape without heat  loses its shape without heat  loses its shape without heat  loses its shape without heat
silver chloride      Ag10Cl10    loses its shape without heat  loses its shape without heat  loses its shape without heat  loses its shape without heat  loses its shape without heat
table salt           Na10Cl10    bends but holds               bends but holds               rearranges                    loses its order               loses its order


## Pyramid cut from lithium fluoride, Li13F13, heated, 1.5 ps at each temperature

temperature (K)  bonds left from before heating  pieces  outcome
300              84%                             1       rearranges
700              82%                             1       rearranges
1100             70%                             1       rearranges
1600             52%                             1       loses its order
2200             23%                             1       loses its order


## Stool cut from lithium fluoride, Li18F18

Root-mean-square spreads of the atoms along three axes (Å): as cut 2.8 × 2.7 × 2.1, relaxed 2.1 × 1.9 × 1.5

Energy released: 23.3 eV, ±2%